A relaxed molecule: calculated positions (Å); atoms in no particular order

atom x y z
C1 0.082 -1.988 0.171
C2 1.018 -0.692 -1.674
H3 0.544 3.141 -0.107
H4 2.278 0.199 -3.112
H5 -3.758 0.638 -0.216
H6 3.828 1.071 -1.332
N7 3.247 0.257 -1.184
C8 0.841 2.106 -0.266
C9 2.075 0.343 -2.049
O10 0.142 -1.020 -2.454
C11 -1.016 -1.130 0.746
S12 1.365 2.006 -1.989
H13 -1.964 0.365 3.656
H14 -0.310 -2.631 -0.615
H15 -0.240 -1.167 2.748
H16 0.523 -2.613 0.946
C17 -1.006 -0.773 2.093
N18 1.139 -1.184 -0.420
C19 -2.949 0.588 1.766
C20 -2.016 -0.620 -0.084
H21 1.848 -0.761 0.157
H22 -0.010 1.458 -0.070
C23 -1.968 0.087 2.612
C24 -2.984 0.239 0.422
H25 1.664 1.868 0.403
Cl26 -4.148 1.663 2.400
H27 -2.019 -0.883 -1.133
H28 3.795 -0.563 -1.415

Bonds of each atom but hydrogen, with their lengths:
C1: C11 1.507, H14 1.089, H16 1.089, N18 1.454
C2: C9 1.526, O10 1.218, N18 1.352
N7: H6 1.011, C9 1.459, H28 1.013
C8: H3 1.088, S12 1.804, H22 1.087, H25 1.087
C9: C2 1.526, H4 1.092, N7 1.459, S12 1.809
O10: C2 1.218
C11: C1 1.507, C17 1.394, C20 1.396
S12: C8 1.804, C9 1.809
C17: C11 1.394, H15 1.082, C23 1.391
N18: C1 1.454, C2 1.352, H21 1.007
C19: C23 1.389, C24 1.389, Cl26 1.731
C20: C11 1.396, C24 1.390, H27 1.081
C23: H13 1.080, C17 1.391, C19 1.389
C24: H5 1.080, C19 1.389, C20 1.390
Cl26: C19 1.731

Double bond: C2=O10
Aromatic bonds: C11:C17, C11:C20, C17:C23, C19:C23, C19:C24, C20:C24

SMILES: CS[C@@H](N)C(=O)NCc1ccc(Cl)cc1

Atoms in the order of the SMILES: C8, S12, C9, N7, C2, O10, N18, C1, C11, C20, C24, C19, Cl26, C23, C17